## Reaction energies, calculated (gas phase, 298.15 K, from a machine-learned potential, ±0.6 kcal/mol)

reaction: type, reaction enthalpy (kcal/mol), Gibbs energy of reaction (kcal/mol)
- O=NCCC(=O)OCCl + Cl = COC(=O)CCN=O + ClCl: reverse of the chlorination of a saturated carbon, 27.0, 26.8
- CO + O=NCCC(=O)O = COC(=O)CCN=O + O: reverse of the hydrolysis of the C(=O)-O bond, -5.1, -3.9
- CCC(=O)OC + CN=O = COC(=O)CCN=O + C: reverse of the exchange of groups with methane, -4.0, -1.3
- COC(=O)CC(Cl)N=O + Cl = COC(=O)CCN=O + ClCl: reverse of the chlorination of a saturated carbon, 26.4, 26.0
- COC(Cl)(CN)N=O + Cl = COC(CN)N=O + ClCl: reverse of the chlorination of a saturated carbon, 31.5, 30.9
- NCC(N=O)OCCl + Cl = COC(CN)N=O + ClCl: reverse of the chlorination of a saturated carbon, 29.2, 29.0
- CCN + COCN=O = COC(CN)N=O + C: reverse of the exchange of groups with methane, -7.9, -5.8
- CN + COC(C)N=O = COC(CN)N=O + C: reverse of the exchange of groups with methane, -4.7, -2.7
- CC + COCCN=O = COCC(C)N=O + C: reverse of the exchange of groups with methane, -5.7, -4.9
- CCN=O + CCOC = COCC(C)N=O + C: reverse of the exchange of groups with methane, -4.0, -2.3
- COC(Cl)C(C)N=O + Cl = COCC(C)N=O + ClCl: reverse of the chlorination of a saturated carbon, 33.2, 32.4
- COCC(C)(Cl)N=O + Cl = COCC(C)N=O + ClCl: reverse of the chlorination of a saturated carbon, 29.9, 28.9
- CCOC + N#CCCN=O = COCC(CC#N)N=O + C: reverse of the exchange of groups with methane, -3.6, -1.4
- N#CCC(COCCl)N=O + Cl = COCC(CC#N)N=O + ClCl: reverse of the chlorination of a saturated carbon, 32.8, 31.8
- CC#N + COCC(C)N=O = COCC(CC#N)N=O + C: reverse of the exchange of groups with methane, 0.7, 2.4
- COCC(CC(N)=O)N=O = COCC(CC#N)N=O + O: reverse of the addition of water to the C≡N bond, 20.5, 9.1
- CCOC + O=NCB(O)O = COCC(N=O)B(O)O + C: reverse of the exchange of groups with methane, -3.6, -1.4
- O=NC(COCCl)B(O)O + Cl = COCC(N=O)B(O)O + ClCl: reverse of the chlorination of a saturated carbon, 31.8, 30.9
- COC(Cl)C(N=O)B(O)O + Cl = COCC(N=O)B(O)O + ClCl: reverse of the chlorination of a saturated carbon, 32.2, 31.6
- CC(N=O)B(O)O + COC = COCC(N=O)B(O)O + C: reverse of the exchange of groups with methane, -5.6, -4.0
- COCC(Cl)(N=O)P(C)C + Cl = COCC(N=O)P(C)C + ClCl: reverse of the chlorination of a saturated carbon, 27.2, 26.4
- CC(N=O)P(C)C + COC = COCC(N=O)P(C)C + C: reverse of the exchange of groups with methane, -4.7, -3.2
- COC(Cl)C(N=O)P(C)C + Cl = COCC(N=O)P(C)C + ClCl: reverse of the chlorination of a saturated carbon, 31.8, 30.7
- CCOC + CP(C)CN=O = COCC(N=O)P(C)C + C: reverse of the exchange of groups with methane, -3.7, -1.4
- COCC(N)N=O + 2 O = COCC(N=O)[N+](=O)[O-] + 3 [H][H]: reverse of the reduction of the nitro group with hydrogen, 115.0, 111.1
- CCOC + O=NC[N+](=O)[O-] = COCC(N=O)[N+](=O)[O-] + C: reverse of the exchange of groups with methane, -4.4, -2.7
- CC(N=O)[N+](=O)[O-] + COC = COCC(N=O)[N+](=O)[O-] + C: reverse of the exchange of groups with methane, -2.9, -1.3
- COCC(Cl)(N=O)[N+](=O)[O-] + Cl = COCC(N=O)[N+](=O)[O-] + ClCl: reverse of the chlorination of a saturated carbon, 24.2, 23.1
- COC(Cl)CC(F)N=O + Cl = COCCC(F)N=O + ClCl: reverse of the chlorination of a saturated carbon, 33.8, 33.3
- COCCC(F)(Cl)N=O + Cl = COCCC(F)N=O + ClCl: reverse of the chlorination of a saturated carbon, 28.6, 27.7
- CC(F)N=O + CCOC = COCCC(F)N=O + C: reverse of the exchange of groups with methane, -1.9, 0.1
- CCC(F)N=O + COC = COCCC(F)N=O + C: reverse of the exchange of groups with methane, -5.1, -3.6